## Reaction thermochemistry (calculated, isolated molecules, 298.15 K, ±0.03 eV)

| reaction | type | ΔH (eV) | Gibbs energy of reaction (eV) |
| --- | --- | --- | --- |
| CCc1cc2cccc(C(=O)OC)c2[nH]1 + methane, C ⇌ ethane, CC + COC(=O)c1cccc2cc(C)[nH]c12 | exchange of groups with methane | 0.107 | 0.061 |
| CCc1cc2cccc(C(=O)OC)c2[nH]1 + water, O ⇌ CCc1cc2cccc(C(=O)O)c2[nH]1 + methanol, CO | hydrolysis of the C(=O)-O bond | 0.214 | 0.159 |
| CCc1cc2cccc(C(=O)OC)c2[nH]1 + nitric acid, O[N+](=O)[O-] ⇌ CCc1cc2ccc([N+](=O)[O-])c(C(=O)OC)c2[nH]1 + water, O | nitration of the aromatic ring with nitric acid | -1.041 | -0.979 |
| CCc1cc2cccc(C(=O)OC)c2[nH]1 + chlorine, ClCl ⇌ COC(=O)c1cccc2cc(CCCl)[nH]c12 + hydrogen chloride, Cl | chlorination of a saturated carbon | -1.225 | -1.184 |
| SCc1ccc(Cl)cc1 + chlorine, ClCl ⇌ SCc1ccc(Cl)cc1Cl + hydrogen chloride, Cl | chlorination of the aromatic ring | -1.268 | -1.233 |
| SCc1ccc(Cl)cc1 + chlorine, ClCl ⇌ SC(Cl)c1ccc(Cl)cc1 + hydrogen chloride, Cl | chlorination of a saturated carbon | -1.176 | -1.141 |
| SCc1ccc(Cl)cc1 + nitric acid, O[N+](=O)[O-] ⇌ O=[N+]([O-])c1cc(CS)ccc1Cl + water, O | nitration of the aromatic ring with nitric acid | -1.005 | -0.943 |
| SCc1ccc(Cl)cc1 + nitric acid, O[N+](=O)[O-] ⇌ O=[N+]([O-])c1cc(Cl)ccc1CS + water, O | nitration of the aromatic ring with nitric acid | -1.172 | -1.086 |
| C=C(C)CC(=O)C1CC1 + water, O ⇌ C=C(C)CC(O)(O)C1CC1 | hydration of the carbonyl group | -0.192 | 0.343 |
| C=C(C)CC(=O)C1CC1 + hydrogen, [H][H] ⇌ C=C(C)CC(=O)CCC | opening of the three-membered ring with hydrogen | -1.468 | -1.122 |
| C=C(C)CC(=O)C1CC1 + hydrogen, [H][H] ⇌ C=C(C)CC(O)C1CC1 | hydrogenation of the C=O bond | -0.532 | -0.141 |
| C=C(C)CC(=O)C1CC1 + methane, C ⇌ C=C(C)CC + formylcyclopropane, O=CC1CC1 | exchange of groups with methane | 0.433 | 0.349 |
| NC(CF)CCO + methane, C ⇌ 1-propanol, CCCO + NCCF | exchange of groups with methane | 0.360 | 0.232 |
| NC(CF)CCO + chlorine, ClCl ⇌ NC(CF)C(Cl)CO + hydrogen chloride, Cl | chlorination of a saturated carbon | -1.257 | -1.243 |
| NC(CF)CCO ⇌ C=CC(N)CF + water, O | loss of water | 0.487 | -0.023 |
| NC(CF)CCO ⇌ NC(CF)CC=O + hydrogen, [H][H] | loss of hydrogen from the alcohol | 0.816 | 0.418 |
| CS(=O)(=O)C(N)C(=O)OCc1ccccc1 + chlorine, ClCl ⇌ CS(=O)(=O)C(N)C(=O)OCc1ccc(Cl)cc1 + hydrogen chloride, Cl | chlorination of the aromatic ring | -1.255 | -1.238 |
| CS(=O)(=O)C(N)C(=O)OCc1ccccc1 + methane, C ⇌ CC(=O)OCc1ccccc1 + CS(=O)(=O)CN | exchange of groups with methane | 0.100 | -0.079 |
| CS(=O)(=O)C(N)C(=O)OCc1ccccc1 + chlorine, ClCl ⇌ CS(=O)(=O)C(N)(Cl)C(=O)OCc1ccccc1 + hydrogen chloride, Cl | chlorination of a saturated carbon | -1.164 | -1.129 |
| CS(=O)(=O)C(N)C(=O)OCc1ccccc1 + chlorine, ClCl ⇌ NC(C(=O)OCc1ccccc1)S(=O)(=O)CCl + hydrogen chloride, Cl | chlorination of a saturated carbon | -0.895 | -0.862 |
| O=CN1CCCCC1Br + hydrogen peroxide, OO ⇌ O=C(O)N1CCCCC1Br + water, O | oxidation of the C(=O)-H group with hydrogen peroxide | -3.571 | -3.509 |
| O=CN1CCCCC1Br + chlorine, ClCl ⇌ O=CN1CC(Cl)CCC1Br + hydrogen chloride, Cl | chlorination of a saturated carbon | -1.316 | -1.283 |
| O=CN1CCCCC1Br ⇌ O=CN1C=CCCC1 + hydrogen bromide, Br | loss of hydrogen bromide | 0.651 | 0.171 |
| O=CN1CCCCC1Br + chlorine, ClCl ⇌ O=CN1CCC(Cl)CC1Br + hydrogen chloride, Cl | chlorination of a saturated carbon | -1.317 | -1.293 |
| O=C(O)c1cccc2cc(Cl)[nH]c12 + chlorine, ClCl ⇌ O=C(O)c1cccc2c(Cl)c(Cl)[nH]c12 + hydrogen chloride, Cl | chlorination of the aromatic ring | -1.145 | -1.129 |
| O=C(O)c1cccc2cc(Cl)[nH]c12 ⇌ Clc1cc2ccccc2[nH]1 + carbon dioxide, O=C=O | loss of carbon dioxide | 0.025 | -0.460 |
| O=C(O)c1cccc2cc(Cl)[nH]c12 + methanol, CO ⇌ COC(=O)c1cccc2cc(Cl)[nH]c12 + water, O | esterification with methanol | -0.216 | -0.166 |
| O=C(O)c1cccc2cc(Cl)[nH]c12 + nitric acid, O[N+](=O)[O-] ⇌ O=C(O)c1c([N+](=O)[O-])ccc2cc(Cl)[nH]c12 + water, O | nitration of the aromatic ring with nitric acid | -0.956 | -0.893 |
| Cc1ccnc(C=O)c1 + chlorine, ClCl ⇌ Cc1cc(C=O)ncc1Cl + hydrogen chloride, Cl | chlorination of the aromatic ring | -1.267 | -1.221 |
| Cc1ccnc(C=O)c1 + water, O ⇌ Cc1ccnc(C(O)O)c1 | hydration of the carbonyl group | -0.256 | 0.235 |
| Cc1ccnc(C=O)c1 + hydrogen peroxide, OO ⇌ Cc1ccnc(C(=O)O)c1 + water, O | oxidation of the C(=O)-H group with hydrogen peroxide | -3.828 | -3.754 |
| Cc1ccnc(C=O)c1 + nitric acid, O[N+](=O)[O-] ⇌ Cc1cc(C=O)nc([N+](=O)[O-])c1 + water, O | nitration of the aromatic ring with nitric acid | -1.205 | -1.149 |